# Reaction thermochemistry, computed (isolated molecules, 298.15 K, ±3 kJ/mol)

reaction,type,reaction enthalpy (kJ/mol),Gibbs energy of reaction (kJ/mol)
CN(C)N1CC(CN)CC1=O + ClCl = CN(C)N1CC(Cl)(CN)CC1=O + Cl,chlorination of a saturated carbon,-135.1,-130.9
CN(C)N1CC(CN)CC1=O + ClCl = CN(C)N1C(=O)CC(CN)C1Cl + Cl,chlorination of a saturated carbon,-142.9,-139.6